# Enthalpies of isomers (calculated, gas phase, 298.15 K)

## C12H8F3NO (±1.1 kJ/mol)

| isomer | relative enthalpy (kJ/mol) |
| --- | --- |
| N#Cc1ccc(CC(=O)/C=C/C(F)(F)F)cc1 | 0 |
| N#Cc1ccc(CC(=O)/C=C\C(F)(F)F)cc1 | 18 |

## C9H7N3O (±1 kJ/mol)

| isomer | relative enthalpy (kJ/mol) |
| --- | --- |
| O/N=C\c1ncc2ccccc2n1 | 0 |
| O/N=C/c1ncc2ccccc2n1 | 5 |

## C7H12O2 (±0.8 kJ/mol)

| isomer | relative enthalpy (kJ/mol) |
| --- | --- |
| C=C/C=C(\O)CCCO | 0 |
| C=C/C=C(/O)CCCO | 6 |

## C6H10N2O2 (±1.9 kJ/mol)

| isomer | relative enthalpy (kJ/mol) |
| --- | --- |
| C/C=N/C(=O)CNC(C)=O | 0 |
| OCC[C@H](O)c1ncc[nH]1 | 27 |
| CC(=O)CC(=O)/N=C/CN | 67 |
| COCN(C)C(=O)CC#N | 84 |
| COCC(=O)N(C)CC#N | 111 |
| COCOCc1cn[nH]c1 | 164 |
| CC(C)C[C@H](C#N)[N+](=O)[O-] | 304 |
| C=C[C@H](C)N/C=C\[N+](=O)[O-] | 363 |

## C6H6F3N3 (±2 kJ/mol)

| isomer | relative enthalpy (kJ/mol) |
| --- | --- |
| CNc1ncncc1C(F)(F)F | 0 |
| NCc1nccc(C(F)(F)F)n1 | 26 |
| NCc1ncc(C(F)(F)F)cn1 | 28 |
| NCc1ccnc(C(F)(F)F)n1 | 30 |
| NCc1cnc(C(F)(F)F)nc1 | 44 |
| NCc1cnc(C(F)(F)F)cn1 | 49 |
| FC(F)(F)C1Cc2nn[nH]c2C1 | 109 |
| NCc1ccc(C(F)(F)F)nn1 | 122 |

## C16H24N4O (±4 kJ/mol)

| isomer | relative enthalpy (kJ/mol) |
| --- | --- |
| O=C(Nc1ncncn1)[C@H]1CCCC[C@@H]2CCCCC[C@@H]21 | 0 |
| C[C@H](O)[C@H]1C[C@@H](CCCc2nccc3[nH]cnc23)CCN1 | 19 |
| CC(C)(C)c1ncnc2c(CCCO)c(CN)cc(N)c12 | 66 |
| O=C(N[C@]12CCC[C@H]3NCCCC[C@@]31CC2)c1cnc[nH]1 | 73 |
| NNc1c[nH]c2cc(OC[C@H]3CCCCCCN3)ccc12 | 229 |
| COc1n[nH]nc1C(C)(C)C#C[C@H]1CC[C@@H]2NCCC[C@@H]12 | 328 |
| C[C@H](c1ccnnn1)[C@H]1CC[C@@]23CC[C@H]2CCNCO[C@@H]13 | 350 |
| C[C@H]1[C@H](CCCc2nnc3c(n2)[C@@H]2CCC[C@H]32)C[C@@H]1NO | 459 |

## C18H31NO2 (±1.3 kJ/mol)

| isomer | relative enthalpy (kJ/mol) |
| --- | --- |
| C[C@H]([C@H]1CC[C@@H]2CCOC[C@H]2C1)[C@H]1C[C@H]2OCC[C@H]2CN1 | 0 |
| C[C@H]([C@H]1CC[C@@H]2CCOC[C@H]2C1)[C@@H]1C[C@@H]2OCC[C@@H]2CN1 | 8 |
| C[C@H]([C@H]1CC[C@H]2CCOC[C@@H]2C1)[C@@H]1C[C@@H]2OCC[C@@H]2CN1 | 14 |
| C[C@H]([C@H]1CC[C@H]2CCOC[C@H]2C1)[C@@H]1C[C@@H]2OCC[C@@H]2CN1 | 21 |

## C12H17NO (±3 kJ/mol)

| isomer | relative enthalpy (kJ/mol) |
| --- | --- |
| O[C@H](c1ccccn1)C1CCCCC1 | 0 |
| O[C@H](c1ccccc1)[C@H]1CCCCN1 | 18 |
| CC(C)[C@H]1CCc2ncccc2OC1 | 44 |
| c1ccc(O[C@H]2CCCNCC2)cc1 | 82 |